Proton affinities (computed, isolated molecules, 298.15 K, from a machine-learned potential, ±1.8 kJ/mol)

**ON=C(O)CCF**

{"ion_formed": "O[NH+]=C(O)CCF", "atom": "N", "proton_affinity_kj_per_mol": 869.2}
{"ion_formed": "OC(CCF)=N[OH2+]", "atom": "O", "proton_affinity_kj_per_mol": 766.8}
{"ion_formed": "ON=C([OH2+])CCF", "atom": "O", "proton_affinity_kj_per_mol": 747.0}

**ON=C(O)CF**

{"ion_formed": "O[NH+]=C(O)CF", "atom": "N", "proton_affinity_kj_per_mol": 843.3}
{"ion_formed": "OC(CF)=N[OH2+]", "atom": "O", "proton_affinity_kj_per_mol": 731.0}
{"ion_formed": "ON=C([OH2+])CF", "atom": "O", "proton_affinity_kj_per_mol": 698.3}